Distorted molecules, calculated positions (Å) and forces (meV/Å, ±9). Atoms in the order of the SMILES, hydrogens last

**C=CCC[C@@](O)(C#N)C(=C)C**

Energy above the relaxed shape: 10559 meV

atom	x (Å)	y (Å)	z (Å)	Fx (meV/Å)	Fy (meV/Å)	Fz (meV/Å)
C1	-2.095	-0.279	2.828	3303	-19996	16199
C2	-1.973	0.367	1.962	513	23117	-23686
C3	-1.316	0.546	0.403	8803	3321	14370
C4	-0.527	-0.553	0.412	4331	-7157	-2581
C5	0.252	-0.590	-0.911	1509	-4775	-1749
O6	0.909	-1.925	-1.041	-1353	-1558	4921
C7	-0.546	-0.811	-2.121	-2971	2572	-300
N8	-1.437	-0.724	-2.881	1355	-680	529
C9	1.415	0.255	-1.022	-2343	5695	-3940
C10	1.236	1.180	-2.181	3714	-999	3505
C11	2.289	0.434	0.227	3359	2420	-8006
H12	-2.459	-0.040	3.710	-1784	492	3983
H13	-1.267	-1.156	2.684	-2303	463	1312
H14	-2.413	1.426	2.073	-89	-1177	-215
H15	-0.656	1.664	0.301	-1556	-3112	912
H16	-1.941	0.724	-0.165	-11125	1893	-9916
H17	-1.052	-1.584	0.484	315	1717	-335
H18	0.275	-0.712	1.184	-896	834	-338
H19	1.412	-2.234	-1.744	1126	474	-2447
H20	2.049	1.956	-2.294	-887	-820	172
H21	0.603	1.127	-3.068	-243	-576	801
H22	1.738	0.762	0.984	-1746	1519	3327
H23	3.107	1.273	-0.330	-2053	-2164	2550
H24	2.791	-0.469	0.312	1024	-1501	932

**CO/C=C\C=N/c1ccc(N)cc1**

Energy above the relaxed shape: 8415 meV

atom	x (Å)	y (Å)	z (Å)	Fx (meV/Å)	Fy (meV/Å)	Fz (meV/Å)
C1	-0.767	-4.932	-1.335	3784	121	-815
O2	-1.086	-3.635	-1.088	-2920	2399	-1080
C3	-0.236	-2.781	-0.614	5823	-6993	72
C4	-0.305	-1.576	-0.248	984	6650	1478
C5	-1.478	-0.852	-0.436	-6525	2183	1566
N6	-1.944	0.366	0.104	3247	-4372	-3931
C7	-0.811	1.124	0.165	3575	5638	1083
C8	-0.714	2.001	1.213	-7304	-4724	4123
C9	0.258	2.794	1.587	-737	1596	8739
C10	1.328	2.967	0.885	2765	2157	-4224
N11	2.276	3.859	1.178	721	5901	5307
C12	1.328	2.474	-0.392	-13717	-5059	13738
C13	0.350	1.606	-0.637	-3537	-5430	-4088
H14	-1.517	-5.261	-1.911	-2808	-1674	-1753
H15	0.171	-5.134	-1.945	-733	803	755
H16	-0.674	-5.421	-0.432	103	-1492	1843
H17	0.772	-3.344	-0.452	-1339	1215	-18
H18	0.519	-0.971	0.237	-635	-1425	-790
H19	-2.385	-1.417	-0.765	994	-12	134
H20	-1.732	1.535	2.097	2983	2182	-2160
H21	0.335	3.094	2.804	-531	-309	-3497
H22	2.845	4.442	0.588	-146	-1085	-1170
H23	1.839	4.705	1.830	1474	-3185	-1653
H24	1.908	2.659	-0.943	14373	4473	-13824
H25	0.387	1.091	-1.618	107	443	163